Geometry (computed, gas phase, Å, at the energy minimum):

**C#Cc1cc(O)cc(CC(N)=O)c1C(F)F, C11H9F2NO2**

Rotational constants (GHz): 0.618, 0.482, 0.306

25
C#Cc1cc(O)cc(CC(N)=O)c1C(F)F
C 3.15 0.46 2.84
C 2.46 0.45 1.85
C 1.67 0.44 0.66
C 2.33 0.49 -0.57
C 1.59 0.47 -1.74
O 2.27 0.50 -2.91
C 0.20 0.43 -1.70
C -0.47 0.39 -0.48
C -1.98 0.31 -0.52
C -2.40 -1.01 -1.14
N -2.62 -2.01 -0.25
O -2.52 -1.15 -2.34
C 0.27 0.39 0.71
C -0.40 0.34 2.05
F -1.18 -0.78 2.17
F -1.23 1.40 2.24
H 3.76 0.47 3.72
H 3.41 0.52 -0.61
H 1.65 0.46 -3.64
H -0.38 0.40 -2.61
H -2.42 0.44 0.47
H -2.36 1.10 -1.17
H -2.77 -2.94 -0.62
H -2.35 -1.90 0.71
H 0.31 0.33 2.87

**FC(F)(F)c1ccc2nc(C3CC3)[nH]c2c1, C11H9F3N2**

Rotational constants (GHz): 1.883, 0.226, 0.213

25
FC(F)(F)c1ccc2nc(C3CC3)[nH]c2c1
F -3.68 -2.65 2.32
C -2.45 -3.04 1.94
F -1.91 -3.66 2.99
F -2.62 -3.96 0.98
C -1.62 -1.89 1.48
C -1.33 -0.87 2.42
C -0.56 0.22 2.07
C -0.08 0.30 0.76
N 0.70 1.27 0.16
C 0.86 0.85 -1.07
C 1.63 1.56 -2.11
C 1.62 3.07 -2.08
C 2.85 2.33 -1.67
N 0.24 -0.34 -1.32
C -0.38 -0.73 -0.15
C -1.15 -1.83 0.18
H -1.72 -0.96 3.42
H -0.34 1.00 2.78
H 1.66 1.08 -3.07
H 1.62 3.57 -3.03
H 1.03 3.52 -1.30
H 3.08 2.29 -0.62
H 3.70 2.33 -2.34
H 0.24 -0.83 -2.20
H -1.38 -2.62 -0.53

**OCCCC(=S)OC(F)(F)F, C5H7F3O2S**

Rotational constants (GHz): 1.652, 0.580, 0.520

18
OCCCC(=S)OC(F)(F)F
O 2.46 -0.01 -1.31
C 1.32 0.83 -1.31
C 0.95 1.30 0.09
C 0.76 0.15 1.08
C -0.28 -0.82 0.60
S 0.02 -2.27 -0.05
O -1.51 -0.25 0.78
C -2.66 -0.87 0.38
F -2.69 -1.09 -0.93
F -2.86 -2.01 1.01
F -3.65 -0.04 0.68
H 2.18 -0.90 -1.06
H 1.56 1.68 -1.94
H 0.47 0.32 -1.77
H 1.75 1.94 0.47
H 0.04 1.91 0.03
H 1.69 -0.39 1.21
H 0.44 0.54 2.04

**C#C[C@@H]1[C@H](C(=O)OC)O[C@@H](C(=O)O)[C@@](C)(CO)[C@H]1B(O)O, C12H17BO8**

Rotational constants (GHz): 0.363, 0.316, 0.210

38
C#C[C@@H]1[C@H](C(=O)OC)O[C@@H](C(=O)O)[C@@](C)(CO)[C@H]1B(O)O
C 3.02 1.66 -1.35
C 1.90 1.25 -1.20
C 0.55 0.72 -0.97
C -0.22 1.60 0.02
C 0.61 1.95 1.25
O 0.90 1.18 2.13
O 0.98 3.22 1.21
C 1.86 3.62 2.28
O -1.45 0.99 0.35
C -1.36 -0.32 0.94
C -2.78 -0.68 1.39
O -3.05 -1.72 1.91
O -3.71 0.26 1.17
C -0.73 -1.34 -0.02
C -0.42 -2.63 0.75
C -1.69 -1.72 -1.15
O -1.83 -0.74 -2.18
C 0.62 -0.76 -0.52
B 1.26 -1.62 -1.70
O 0.75 -1.63 -2.96
O 2.37 -2.36 -1.44
H 4.00 2.02 -1.50
H 0.00 0.78 -1.91
H -0.49 2.54 -0.46
H 2.08 4.66 2.11
H 2.76 3.01 2.26
H 1.36 3.48 3.24
H -0.75 -0.27 1.85
H -3.25 1.03 0.80
H 0.15 -2.41 1.65
H 0.18 -3.30 0.13
H -1.33 -3.15 1.04
H -2.67 -1.98 -0.74
H -1.31 -2.60 -1.66
H -2.23 0.05 -1.79
H 1.31 -0.80 0.33
H -0.08 -1.15 -3.03
H 2.68 -2.83 -2.22

**C#C[C@@H]1[C@H](C(=O)OC)O[C@H](C(=O)O)[C@@](C)(CO)[C@H]1B(O)O, C12H17BO8**

Rotational constants (GHz): 0.429, 0.270, 0.215

38
C#C[C@@H]1[C@H](C(=O)OC)O[C@H](C(=O)O)[C@@](C)(CO)[C@H]1B(O)O
C 0.25 -0.40 3.36
C 0.20 0.21 2.32
C 0.13 1.00 1.08
C -1.19 0.74 0.33
C -2.36 0.80 1.29
O -2.62 1.80 1.90
O -3.03 -0.34 1.37
C -4.11 -0.32 2.32
O -1.17 -0.49 -0.36
C -0.15 -0.51 -1.35
C -0.40 -1.70 -2.25
O 0.24 -1.87 -3.26
O -1.36 -2.54 -1.86
C 1.24 -0.54 -0.68
C 1.38 -1.79 0.19
C 2.36 -0.58 -1.72
O 2.18 0.36 -2.76
C 1.35 0.77 0.14
B 1.59 2.07 -0.75
O 0.52 2.68 -1.34
O 2.80 2.69 -0.85
H 0.31 -0.94 4.27
H 0.10 2.05 1.38
H -1.32 1.55 -0.39
H -3.72 -0.10 3.31
H -4.83 0.45 2.05
H -4.56 -1.30 2.28
H -0.23 0.38 -1.97
H -1.76 -2.16 -1.06
H 1.34 -2.69 -0.44
H 0.60 -1.86 0.94
H 2.35 -1.78 0.70
H 2.44 -1.59 -2.13
H 3.30 -0.34 -1.22
H 1.60 -0.06 -3.40
H 2.22 0.65 0.80
H 0.79 3.46 -1.83
H 3.52 2.23 -0.42